# Heats of reaction (computed, isolated molecules, 298.15 K, ±0.03 eV)

reaction: reaction enthalpy (eV); ΔG (eV); log10 K
- O=CN(C[SiH3])Cc1ccc(Cl)cc1 + O[N+](=O)[O-] ⇌ O=CN(C[SiH3])Cc1ccc(Cl)c([N+](=O)[O-])c1 + O: -0.993; -0.936; 15.8
- COc1nc2ccc(S)cc2[nH]1 + ClCl ⇌ COc1nc2cc(Cl)c(S)cc2[nH]1 + Cl: -1.243; -1.217; 20.6
- NC(=O)Oc1cnsc1 + O ⇌ NC(=O)O + Oc1cnsc1: -0.027; -0.084; 1.4
- N#Cc1ncc[nH]1 + O[N+](=O)[O-] ⇌ N#Cc1ncc([N+](=O)[O-])[nH]1 + O: -1.055; -0.998; 16.9
- ClCCc1ccccc1 + O[N+](=O)[O-] ⇌ O=[N+]([O-])c1ccccc1CCCl + O: -1.229; -1.132; 19.1
- COc1ccncc1[N+](=O)[O-] + O[N+](=O)[O-] ⇌ COc1c([N+](=O)[O-])cncc1[N+](=O)[O-] + O: -0.795; -0.760; 12.9
- CC(C)(N)CCc1ccccc1 + O[N+](=O)[O-] ⇌ CC(C)(N)CCc1ccccc1[N+](=O)[O-] + O: -1.269; -1.181; 20.0
- COC(=O)CC(=O)NCCO + C ⇌ CCC(=O)OC + O=CNCCO: 0.390; 0.263; -4.5